Bond dissociation enthalpies, computed (isolated molecules, 298.15 K, from a machine-learned potential, ±0.6 kcal/mol):

CC(=O)Nc1ncccc1OC(C)=O:

| bond | radicals formed | bond dissociation enthalpy (kcal/mol) |
| --- | --- | --- |
| C-C | methyl radical, [CH3] + CC(=O)Oc1cccnc1N[C]=O | 87.7 |
| C-N | acetyl radical, C[C]=O + CC(=O)Oc1cccnc1[NH] | 83.6 |
| C-N | CC([NH])=O + CC(=O)Oc1[c]nccc1 | 108.4 |
| C-O | CC(=O)Nc1[c]cccn1 + CC([O])=O | 97.3 |
| C-O | CC(=O)Nc1ncccc1[O] + acetyl radical, C[C]=O | 69.0 |
| C-C | CC(=O)Nc1ncccc1O[C]=O + methyl radical, [CH3] | 94.8 |
| C-H | [CH2]C(=O)Nc1ncccc1OC(C)=O + hydrogen atom, [H] | 97.9 |
| N-H | CC(=O)[N]c1ncccc1OC(C)=O + hydrogen atom, [H] | 98.0 |
| C-H | CC(=O)Nc1n[c]ccc1OC(C)=O + hydrogen atom, [H] | 108.5 |
| C-H | CC(=O)Nc1nc[c]cc1OC(C)=O + hydrogen atom, [H] | 114.5 |
| C-H | CC(=O)Nc1ncc[c]c1OC(C)=O + hydrogen atom, [H] | 113.4 |
| C-H | [CH2]C(=O)Oc1cccnc1NC(C)=O + hydrogen atom, [H] | 98.5 |

CC(=O)Oc1cccnc1C(=O)O:

| bond | radicals formed | bond dissociation enthalpy (kcal/mol) |
| --- | --- | --- |
| C-C | methyl radical, [CH3] + O=[C]Oc1cccnc1C(=O)O | 97.2 |
| C-O | acetyl radical, C[C]=O + [O]c1cccnc1C(=O)O | 84.6 |
| C-O | CC([O])=O + O=C(O)c1[c]cccn1 | 101.3 |
| C-C | CC(=O)Oc1[c]nccc1 + O=[C]O | 102.6 |
| C-O | CC(=O)Oc1cccnc1[C]=O + hydroxyl radical, [OH] | 112.6 |
| C-H | [CH2]C(=O)Oc1cccnc1C(=O)O + hydrogen atom, [H] | 99.5 |
| C-H | CC(=O)Oc1[c]ccnc1C(=O)O + hydrogen atom, [H] | 115.0 |
| C-H | CC(=O)Oc1c[c]cnc1C(=O)O + hydrogen atom, [H] | 114.0 |
| C-H | CC(=O)Oc1cc[c]nc1C(=O)O + hydrogen atom, [H] | 109.8 |
| O-H | CC(=O)Oc1cccnc1C([O])=O + hydrogen atom, [H] | 113.2 |